Conformers of CCC(=O)CCC(=O)P(C)C (calculated, gas phase, atoms numbered as in the SMILES, hydrogens last, from a machine-learned potential, ±0.4 kJ/mol):

conformer  shape                                                                                      energy above the lowest (kJ/mol)
1          C1-C2-C3-O4 5°; C2-C3-C5-C6 -169°; C3-C5-C6-C7 64°; C5-C6-C7-O8 25°; C6-C7-P9-C10 59°      0.00
2          C1-C2-C3-O4 4°; C2-C3-C5-C6 -171°; C3-C5-C6-C7 63°; C5-C6-C7-O8 26°; C6-C7-P9-C10 160°     0.05
3          C1-C2-C3-O4 86°; C2-C3-C5-C6 166°; C3-C5-C6-C7 -64°; C5-C6-C7-O8 -26°; C6-C7-P9-C10 -162°  3.01
4          C1-C2-C3-O4 -5°; C2-C3-C5-C6 148°; C3-C5-C6-C7 -66°; C5-C6-C7-O8 -3°; C6-C7-P9-C10 53°     4.28